# Geometry (computed, isolated molecules, Å, at the energy minimum)

36
C12H22OSi
C 0.178 -1.553 2.818
H 1.138 -1.009 -1.869
C -3.232 1.200 -2.484
C -0.903 -0.128 -0.167
C -2.799 1.100 -1.228
H -0.905 -1.598 2.703
H 0.473 -2.373 3.475
C 0.552 -3.259 0.311
H 3.198 -2.505 2.126
H -1.235 4.560 0.193
O 0.131 2.929 0.207
H -1.674 2.258 1.080
H 0.424 -0.618 3.325
H 2.865 0.581 -2.449
C 1.381 -0.207 -1.175
H 0.814 -4.132 0.911
H 1.047 -3.362 -0.656
H 3.234 -0.752 1.930
H -0.830 3.846 -1.453
C 2.331 0.667 -1.514
H -0.745 1.373 -1.707
C 0.608 -0.191 0.107
H -1.186 -0.955 -0.823
H -2.540 1.359 -3.301
H -3.518 0.936 -0.430
C -0.922 3.699 -0.384
H 2.582 1.494 -0.863
H 3.455 -1.795 0.529
H -0.526 -3.287 0.141
H -1.467 -0.262 0.763
H -4.281 1.121 -2.728
C -1.357 1.185 -0.821
H 0.908 0.697 0.675
C 2.910 -1.685 1.467
Si 1.066 -1.682 1.176
C -1.176 2.352 0.117

Structure: C=C[C@@H](C[C@@H](C=C)[C@@H]1CO1)[Si](C)(C)C